Geometry (computed, gas phase, Å, at the energy minimum):

40
C15H18FN3O3
H -2.8164 4.2748 2.5516
C 0.5582 0.5790 0.8860
C 1.5834 -2.0510 0.2118
H -3.1023 -1.4278 -0.9587
H -0.5647 0.5800 -2.3754
N -2.1475 3.2197 0.9195
H 0.2667 -0.8917 2.4383
C 2.1252 -1.3080 1.4217
O 0.5153 -3.1538 -2.0486
C -0.5561 1.9699 2.7234
H 0.7261 -2.6613 0.4977
N 2.3081 -0.2840 -1.3073
H 3.0253 -0.7571 1.1439
O 0.6224 -1.2749 -3.2500
C 0.7136 -1.9691 -2.0905
H 1.4228 1.1446 0.5224
H -1.8140 -1.2157 -2.1558
N -1.3959 2.9102 3.1531
C -0.2869 0.9725 -1.4003
H 0.6226 1.5627 -1.5303
C 1.0897 -0.3449 1.9817
F -2.6174 1.2704 -1.1464
C -2.1435 3.4967 2.2179
C -1.3080 2.2610 0.5181
H -1.4088 2.8141 -1.5368
O -1.6375 -1.0550 1.0871
C -1.2577 -0.9442 -0.0572
H 1.5586 0.2606 2.7583
H 3.1356 -0.8668 -1.3413
C -1.3864 1.9036 -0.9395
C 0.0226 -0.1407 -0.3796
H 2.1747 0.0920 -2.2363
H 2.4140 -2.0296 2.1861
H 0.3821 -1.9197 -3.9280
C 1.1558 -1.0981 -0.9080
H -1.8560 -2.6680 -1.1431
H 2.3283 -2.7411 -0.1886
C -0.4460 1.5941 1.3842
C -2.0498 -1.5963 -1.1668
H 0.0437 1.4932 3.4859
SMILES: CC(=O)[C@@]12C[C@@H](F)c3ncncc3[C@H]1CCC[C@@]2(N)C(=O)O

40
C15H18FN3O3
H 3.0592 1.6046 -0.3913
C 0.7746 2.5296 -0.3830
H 1.1951 2.3242 -1.3721
C -1.3110 1.2966 -0.9550
H 1.2659 -2.6529 -0.8191
C -1.4864 -1.1425 -0.5779
C 0.7601 -1.9055 -1.4348
H -2.9947 -4.2678 -2.0067
H -0.5887 -0.6712 2.7684
H -1.3979 0.3373 0.9421
C -2.8412 -1.4482 -0.4446
H -1.0028 3.4145 -1.1898
F 1.1120 -2.1695 -2.7478
C 1.2523 1.4186 0.5674
C -0.9252 0.1396 -0.0191
H 1.2088 3.4718 -0.0438
C 0.8420 1.8597 1.9914
C -0.7271 -2.0780 -1.2704
H -0.9672 1.0801 -1.9699
N -3.3947 -2.5464 -0.9471
H 0.4443 -2.1040 3.0258
C 0.9802 -0.9396 1.3452
O 2.1549 -1.2320 1.4786
C 1.2395 -0.5075 -1.0928
H -1.1643 2.8917 0.4800
C -0.0552 -1.4879 2.2848
N -1.2565 -3.2006 -1.7700
C -0.7384 2.6239 -0.4874
O -0.2486 1.6651 2.4666
N 2.7149 1.4216 0.5406
H 3.0760 0.5233 0.8464
H 0.9794 0.1400 -1.9302
H -2.3997 1.3451 -1.0052
H 2.3223 -0.5336 -1.0098
H -3.4995 -0.7766 0.0968
O 1.7868 2.5345 2.6352
C -2.5606 -3.3674 -1.5938
H -0.7849 -2.0862 1.7395
H 2.5746 2.4667 2.0527
C 0.6017 0.0288 0.2003
SMILES: CC(=O)[C@@]12C[C@H](F)c3ncncc3[C@@H]1CCC[C@@]2(N)C(=O)O

46
C15H25N3O3
N 0.4598 -0.7979 -0.0001
H 0.9704 3.5212 4.3898
N 1.9879 0.8639 0.7154
H -1.4492 4.0199 2.0526
H -1.9199 -1.8680 -0.9401
O 1.7680 -2.6381 -0.2409
H -0.7973 1.3456 4.3853
C -0.1862 1.5742 2.3825
H 1.9945 -0.5164 -2.6029
H -2.5713 3.5172 0.7462
O -1.2556 1.4493 0.2577
H -0.3226 -0.2617 -0.3401
H -0.5038 -0.3219 -2.4844
C 0.8412 -1.9441 -0.6246
H -1.4115 -3.5484 -0.7512
H -1.7929 -3.9616 -3.1525
H -1.0285 -0.9038 -4.7987
C -0.0349 -1.2174 -2.9050
H 3.0917 2.4403 1.5192
C 1.1483 -0.2638 1.1387
H 1.4781 1.3964 0.0184
H 0.4980 -3.1904 -2.2608
C -1.4263 -2.7033 -1.4423
C 1.1144 2.4417 2.4072
H 0.9620 3.4012 1.9118
H 1.8343 -1.7475 -3.8516
C 2.3353 1.7251 1.8394
C -1.1866 2.0184 1.3325
H 2.7967 1.0965 2.6050
C 1.3564 -0.8702 -3.4124
C 0.0014 -2.3143 -1.8350
H 0.6578 -0.1679 3.2340
H -3.2620 -3.2697 -2.4404
H 1.3103 -0.0916 -4.1743
C -0.9244 -1.6860 -4.0482
C 0.8948 2.5381 3.9294
H -2.7574 2.9368 2.4254
H 1.5345 1.8379 4.4730
H 1.8134 -1.0543 1.4848
C -2.0473 3.2068 1.6446
C -2.2215 -3.0656 -2.6841
N -0.4980 2.0683 3.7430
H -0.7233 -0.5213 2.2085
H -0.4677 -2.5643 -4.5273
O -2.2341 -2.0033 -3.6191
C 0.1731 0.0939 2.2911
SMILES: CC(=O)[C@@]12C[C@@H](NC(=O)[C@H]3CCOC[C@@H]3C)NC[C@@H]1CN2

46
C15H25N3O3
H 2.2037 -2.6597 3.1583
H 1.7063 0.7688 -0.6576
H -0.5709 0.9539 -5.1670
C -0.3326 1.6645 -4.3766
N 2.3020 -0.3451 1.3351
H -1.7513 4.5112 -3.7232
H 0.6776 -3.8882 0.8039
H -1.9654 -0.9641 3.9486
C 2.4208 -1.7959 1.1810
H -1.2753 -2.2327 4.9409
C -0.2180 1.4684 -0.5418
O 1.1006 -0.4377 4.2568
N -0.3877 -3.1894 2.5638
C 1.6189 -2.5296 2.2493
C -1.0716 3.2321 -2.1152
H 2.6097 -0.0989 2.2674
C 0.7960 -3.7810 1.8854
H 0.6718 2.0690 -4.5635
C -1.0094 3.7359 -3.5459
C -0.1151 2.0597 -1.9357
C -1.6760 0.2268 -2.8094
C -0.3683 0.9829 -3.0126
H -2.0854 2.9191 -1.8718
H 2.0653 -2.0633 0.1837
H -1.7721 -0.5575 -3.5604
N 0.8289 0.6874 -0.1711
H -2.5325 0.8904 -2.9091
H -0.0157 4.1554 -3.7562
H 0.9105 2.4213 -2.0776
H 0.7740 0.9451 1.8949
H 1.1106 -4.7328 2.3076
H -1.2465 -3.2366 2.0282
H -1.1242 -0.5276 5.4604
C 0.1640 -1.1053 3.8644
H -1.1015 -0.4715 1.5446
H -0.2010 -1.5538 0.4905
C -1.1335 -1.2044 4.6123
C 0.2626 -1.8573 2.5527
H 0.4585 0.2667 -2.9820
C -0.1308 -0.9432 1.3947
C 0.9360 0.1398 1.1771
O -1.1910 1.6310 0.1798
H 3.4764 -2.0586 1.2233
H -1.7209 -0.2364 -1.8243
O -1.2853 2.7037 -4.4771
H -0.8123 4.0375 -1.4263
SMILES: CC(=O)[C@@]12C[C@H](NC(=O)[C@@H]3CCOC[C@@H]3C)NC[C@@H]1CN2

36
C11H16N4O5
H -0.7447 0.9367 3.9071
N -1.7667 0.7819 -0.3815
N 0.1495 -1.6800 -3.5326
C 1.1593 2.7562 -0.0597
O 1.2154 -2.2082 -3.2695
H 2.1579 -0.1901 -0.0650
C -0.1101 -2.4191 0.0967
O 1.0002 3.8258 -0.6086
H 2.1475 2.3510 0.1968
C -0.5347 0.0534 -0.6562
H -1.6675 -1.1012 -2.7082
C 0.2244 0.5135 0.5869
C 1.4807 -0.3301 0.7787
H 2.0020 -2.3848 0.5244
O 1.0619 -2.2824 2.2734
H -0.6597 1.0656 -2.5382
H 0.1807 -2.0804 2.5999
C -0.6226 -1.0386 -2.4146
C -0.4139 1.3432 2.9567
C 1.1208 -1.8829 0.9242
C -0.2021 -1.3897 -0.9955
N 0.1396 1.9524 0.3475
H -1.1512 2.7656 -1.0836
N -0.1160 0.3254 -2.1052
C -0.5911 0.2848 1.8982
O -1.2539 -0.7032 2.1100
H -0.9983 -2.4875 0.7143
H -1.0107 2.2208 2.7107
H -2.4193 0.7809 -1.1553
O -0.3540 -1.5984 -4.6424
H 0.1441 -3.4060 -0.2848
H 2.0244 -0.0647 1.6854
H 0.8617 -1.2432 -1.2000
C -1.2274 2.1667 -0.1735
H -1.8493 2.6962 0.5457
H 0.6230 1.6702 3.0177
SMILES: CC(=O)[C@@]12C[C@@H](O)C[C@H]3[C@H]([N+](=O)[O-])N[C@@]31NCN2C=O

36
C11H16N4O5
N 1.7377 0.5940 -0.0632
H 1.2435 -2.3214 0.5538
N -0.8842 0.9303 -1.4480
O 1.0640 1.3179 2.5975
H -1.9940 2.5508 -0.8391
O 3.9520 -0.5263 -1.1767
H 0.1421 -1.6758 -1.7950
O 3.8056 -2.2781 0.0994
C 1.1621 -1.2603 0.7651
C 0.4136 -0.9840 2.0711
C -1.8360 -0.8704 -0.1792
H 1.0426 -1.2573 2.9186
H -0.6536 0.4848 3.1750
H 0.6464 0.9815 -2.8773
H -0.6423 -0.1594 -3.2713
C 2.4604 -0.4577 0.6276
C -0.0318 0.4730 2.2812
H -3.9292 -1.1673 0.0498
O -1.4711 2.6440 -2.8027
C 0.6262 -0.3577 -0.3534
H -0.4646 -1.6294 2.0972
H 2.2237 0.9538 -0.8783
C -0.8589 1.0739 1.1074
C -0.7638 0.2421 -0.1685
N 0.6569 -0.8061 -1.7308
H -1.9000 1.1896 1.4104
C -3.2634 -0.4337 -0.3949
H 3.0121 -0.1736 1.5221
N 3.4839 -1.1536 -0.2428
H -0.4728 2.0740 0.9164
C -0.0451 0.2507 -2.4597
O -1.5425 -2.0428 -0.0911
H -3.4521 -0.4010 -1.4684
C -1.4838 2.1140 -1.7091
H 1.4839 1.5243 1.7527
H -3.4674 0.5570 0.0042
SMILES: CC(=O)[C@@]12C[C@H](O)C[C@@H]3[C@@H]([N+](=O)[O-])N[C@@]31NCN2C=O